**Conformers, computed (gas phase, atoms numbered as in the SMILES, hydrogens last, from a machine-learned potential, ±0.1 kcal/mol)**

[SiH3][C@H]1CC[C@@H](c2ccncc2)C1:

| conformer | shape | relative energy (kcal/mol) |
| --- | --- | --- |
| 1 | C4-C5-C6-C7 -120° | 0.00 |
| 2 | C4-C5-C6-C7 -119° | 0.05 |
| 3 | C4-C5-C6-C7 -130° | 0.15 |
| 4 | C4-C5-C6-C7 131° | 0.75 |

silylcyclopentane ([SiH3]C1CCCC1):

| conformer | shape | relative energy (kcal/mol) |
| --- | --- | --- |
| 1 | differs in other angles | 0.00 |
| 2 | differs in other angles | 1.15 |

(4-pyridyl)cyclopentane (c1cc(C2CCCC2)ccn1):

| conformer | shape | relative energy (kcal/mol) |
| --- | --- | --- |
| 1 | C2-C3-C4-C5 -124° | 0.00 |
| 2 | C2-C3-C4-C5 168° | 0.52 |

c1ccc([C@H]2CC[C@H](C3CC3)C2)cc1:

| conformer | shape | relative energy (kcal/mol) |
| --- | --- | --- |
| 1 | C3-C4-C5-C6 -67°; C7-C8-C9-C10 157° | 0.00 |
| 2 | C3-C4-C5-C6 -5°; C7-C8-C9-C10 83° | 0.74 |
| 3 | C3-C4-C5-C6 -57°; C7-C8-C9-C10 -86° | 0.76 |
| 4 | C3-C4-C5-C6 -67°; C7-C8-C9-C10 31° | 1.05 |
| 5 | C3-C4-C5-C6 -68°; C7-C8-C9-C10 -75° | 1.06 |

c1ccc([C@H]2CC[C@@H](C3CC3)C2)cc1:

| conformer | shape | relative energy (kcal/mol) |
| --- | --- | --- |
| 1 | C3-C4-C5-C6 -59°; C7-C8-C9-C10 -86° | 0.00 |
| 2 | C3-C4-C5-C6 -58°; C7-C8-C9-C10 -158° | 0.09 |
| 3 | C3-C4-C5-C6 -60°; C7-C8-C9-C10 -157° | 0.19 |
| 4 | C3-C4-C5-C6 -57°; C7-C8-C9-C10 -40° | 0.62 |
| 5 | C3-C4-C5-C6 11°; C7-C8-C9-C10 -158° | 0.85 |

c1ccc([C@H]2CC[C@@H](c3ccco3)C2)cc1:

| conformer | shape | relative energy (kcal/mol) |
| --- | --- | --- |
| 1 | C3-C4-C5-C6 -57°; C7-C8-C9-C10 -121° | 0.00 |
| 2 | C3-C4-C5-C6 -60°; C7-C8-C9-C10 -120° | 0.04 |
| 3 | C3-C4-C5-C6 -60°; C7-C8-C9-C10 -119° | 0.14 |
| 4 | C3-C4-C5-C6 -53°; C7-C8-C9-C10 119° | 0.36 |
| 5 | C3-C4-C5-C6 69°; C7-C8-C9-C10 -122° | 0.68 |